Proton affinities (computed, isolated molecules, 298.15 K, from a machine-learned potential, ±0.02 eV)

O=P(O)(O)OCS:

ion formed	atom	proton affinity (eV)
OP(O)(=[OH+])OCS	O	8.902
O=P(O)(O)OC[SH2+]	S	7.739
O=P(O)([OH2+])OCS	O	7.673
O=P(O)(O)[OH+]CS	O	7.636

C=CNC(C(=O)O)c1ccc([N+](=O)[O-])cc1:

ion formed	atom	proton affinity (eV)
C=C[NH2+]C(C(=O)O)c1ccc([N+](=O)[O-])cc1	N	9.063
C=CNC(C(O)=[OH+])c1ccc([N+](=O)[O-])cc1	O	8.440

CCCOC(=O)OCc1ccncc1:

ion formed	atom	proton affinity (eV)
CCCOC(=O)OCc1cc[nH+]cc1	N	9.827
CCCOC(=[OH+])OCc1ccncc1	O	8.766
CCC[OH+]C(=O)OCc1ccncc1	O	7.870
CCCOC(=O)[OH+]Cc1ccncc1	O	7.828

Fc1nnc(Cl)c(Cl)n1:

ion formed	atom	proton affinity (eV)
Fc1nc(Cl)c(Cl)n[nH+]1	N	8.493
Fc1n[nH+]c(Cl)c(Cl)n1	N	8.364
Fc1nnc(Cl)c(Cl)[nH+]1	N	7.846

COC(=O)CC(=O)N(C)CC(C)(C)C:

ion formed	atom	proton affinity (eV)
COC(=O)CC(=[OH+])N(C)CC(C)(C)C	O	9.927

C#CCC(=C=O)CC(N)=O:

ion formed	atom	proton affinity (eV)
C#CCC(=C=O)CC(N)=[OH+]	O	9.286

CSc1cccc(C(F)(F)F)n1:

ion formed	atom	proton affinity (eV)
CSc1cccc(C(F)(F)F)[nH+]1	N	9.278
C[SH+]c1cccc(C(F)(F)F)n1	S	8.341

CC(=O)Nc1nnoc1[Si](C)(CSCBr)CC(C)(C)C:

ion formed	atom	proton affinity (eV)
CC(=[OH+])Nc1nnoc1[Si](C)(CSCBr)CC(C)(C)C	O	9.382
CC(=O)Nc1[nH+]noc1[Si](C)(CSCBr)CC(C)(C)C	N	9.348
CC(=O)Nc1nnoc1[Si](C)(C[SH+]CBr)CC(C)(C)C	S	8.862
CC(=O)Nc1n[nH+]oc1[Si](C)(CSCBr)CC(C)(C)C	N	8.770

CCCC(F)COC:

ion formed	atom	proton affinity (eV)
CCCC(F)C[OH+]C	O	8.458